**Bonds broken and formed (calculated, isolated molecules, 298.15 K, bond dissociation enthalpies in kJ/mol, machine-learned potential, ±2 kJ/mol)**

CCC(C)(C)c1ccccc1 + chloromethane (CCl) → methane (C) + CCC(C)(C)c1ccc(Cl)cc1; broken H-C in CCC(C)(C)c1ccccc1 472.5, C-Cl in chloromethane (CCl) 349.7; formed H-C in methane (C) 438.0, C-Cl in CCC(C)(C)c1ccc(Cl)cc1 407.5; ΔH 822.2 - 845.5 = -23.3 kJ/mol